**Isomers (calculated, isolated molecules, 298.15 K)**

C6H9NO3 (±0.8 kJ/mol):

isomer               relative enthalpy (kJ/mol)
C=C(C)/C=N/OC(=O)CO  0
C=C(C)/C=N\OC(=O)CO  16

C12H15N3O2SSi (±1.2 kJ/mol):

isomer                                        relative enthalpy (kJ/mol)
C#CC[Si@@](C)(CN)c1nncc2c1[C@](C)(C(=O)O)S2   0
C#CC[Si@@](C)(CN)c1nncc2c1[C@@](C)(C(=O)O)S2  3

C12H23P (±1 kJ/mol):

isomer                                  relative enthalpy (kJ/mol)
CC[P@@](C)[C@@H]1CC[C@@H]2CCCC[C@H]21   0
CC[P@@](C)[C@H]1CC[C@@H]2CCCC[C@@H]21   1
CC[P@@](C)[C@@H]1CC[C@@H]2CCCC[C@@H]21  3
CC[P@@](C)[C@@H]1CC[C@H]2CCCC[C@@H]21   6

C10H7BrO (±2 kJ/mol):

isomer                 relative enthalpy (kJ/mol)
Brc1cccc(-c2ccco2)c1   0
Brc1ccc(-c2ccccc2)o1   13
C=Cc1cc2ccc(Br)cc2o1   14
Brc1cocc1-c1ccccc1     25
C#Cc1c(Br)cccc1C(C)=O  123

C5H9NO2 (±0.8 kJ/mol):

isomer          relative enthalpy (kJ/mol)
C/N=C/COC(C)=O  0
C/N=C\COC(C)=O  14

C6H9NO5 (±0.9 kJ/mol):

isomer                            relative enthalpy (kJ/mol)
O=C(O)CN[C@@H](C(=O)O)[C@H]1CO1   0
O=C(O)CN[C@@H](C(=O)O)[C@@H]1CO1  4

C12H9FS (±3 kJ/mol):

isomer                     relative enthalpy (kJ/mol)
F[C@@H]1Cc2ccc3ccccc3c2S1  0
Fc1ccc(-c2cccc(S)c2)cc1    41
Fc1ccc(-c2ccc(S)cc2)cc1    41
C=Cc1ccc(-c2ccc(F)cc2)s1   104

C10H14O2 (±0.9 kJ/mol):

isomer                  relative enthalpy (kJ/mol)
C=C/C=C/OCC(=C)CC(C)=O  0
C=C/C=C\OCC(=C)CC(C)=O  3